Bond dissociation enthalpy by substituent, computed (isolated molecules, 298.15 K, ±0.5 kcal/mol):

| substituent | molecule | product | bond dissociation enthalpy (kcal/mol) |
| --- | --- | --- | --- |
| propargyl | C#CCCCC(Br)c1cccs1 | C#CCCC[CH]c1cccs1 + [Br] | 55.7 |
| H | CCC(Br)c1cccs1 | CC[CH]c1cccs1 + [Br] | 56.2 |
| acetyl | CC(=O)CCC(Br)c1cccs1 | CC(=O)CC[CH]c1cccs1 + [Br] | 56.3 |
| 4-methoxyphenyl | COc1ccc(CCC(Br)c2cccs2)cc1 | COc1ccc(CC[CH]c2cccs2)cc1 + [Br] | 56.3 |
| vinyl | C=CCCC(Br)c1cccs1 | C=CCC[CH]c1cccs1 + [Br] | 56.7 |
| methylthio | CSCCC(Br)c1cccs1 | CSCC[CH]c1cccs1 + [Br] | 56.9 |
| trimethylsilyl | C[Si](C)(C)CCC(Br)c1cccs1 | C[Si](C)(C)CC[CH]c1cccs1 + [Br] | 57.1 |

| substituent | molecule | product | bond dissociation enthalpy (kcal/mol) |
| --- | --- | --- | --- |
| isopropyl | CC(C)C1CCCCO1 | CC(C)C1C[CH]CCO1 + [H] | 98.8 |
| amino | NC1CCCCO1 | NC1C[CH]CCO1 + [H] | 98.9 |
| ethyl | CCC1CCCCO1 | CCC1C[CH]CCO1 + [H] | 98.9 |
| cyclopropyl | C1CCC(C2CC2)OC1 | [CH]1CCOC(C2CC2)C1 + [H] | 99.0 |
| tert-butyl | CC(C)(C)C1CCCCO1 | CC(C)(C)C1C[CH]CCO1 + [H] | 99.0 |
| phenyl | c1ccc(C2CCCCO2)cc1 | [CH]1CCOC(c2ccccc2)C1 + [H] | 99.0 |
| methyl | CC1CCCCO1 | CC1C[CH]CCO1 + [H] | 99.0 |
| aminomethyl | NCC1CCCCO1 | NCC1C[CH]CCO1 + [H] | 99.0 |
| H | C1CCOCC1 | [CH]1CCOCC1 + [H] | 99.0 |
| vinyl | C=CC1CCCCO1 | C=CC1C[CH]CCO1 + [H] | 99.1 |
| dimethylamino | CN(C)C1CCCCO1 | CN(C)C1C[CH]CCO1 + [H] | 99.1 |
| methylthio | CSC1CCCCO1 | CSC1C[CH]CCO1 + [H] | 99.1 |
| mercapto | SC1CCCCO1 | SC1C[CH]CCO1 + [H] | 99.1 |
| hydroxymethyl | OCC1CCCCO1 | OCC1C[CH]CCO1 + [H] | 99.1 |
| acetamido | CC(=O)NC1CCCCO1 | CC(=O)NC1C[CH]CCO1 + [H] | 99.2 |
| methoxycarbonyl | COC(=O)C1CCCCO1 | COC(=O)C1C[CH]CCO1 + [H] | 99.2 |
| acetyl | CC(=O)C1CCCCO1 | CC(=O)C1C[CH]CCO1 + [H] | 99.2 |
| benzyl | c1ccc(CC2CCCCO2)cc1 | [CH]1CCOC(Cc2ccccc2)C1 + [H] | 99.3 |
| carbamoyl | NC(=O)C1CCCCO1 | NC(=O)C1C[CH]CCO1 + [H] | 99.3 |
| formyl | O=CC1CCCCO1 | O=CC1C[CH]CCO1 + [H] | 99.3 |
| trifluoromethyl | FC(F)(F)C1CCCCO1 | FC(F)(F)C1C[CH]CCO1 + [H] | 99.4 |
| methylsulfonyl | CS(=O)(=O)C1CCCCO1 | CS(=O)(=O)C1C[CH]CCO1 + [H] | 99.4 |
| carboxy | O=C(O)C1CCCCO1 | O=C(O)C1C[CH]CCO1 + [H] | 99.4 |
| acetoxy | CC(=O)OC1CCCCO1 | CC(=O)OC1C[CH]CCO1 + [H] | 99.5 |
| ethynyl | C#CC1CCCCO1 | C#CC1C[CH]CCO1 + [H] | 99.5 |
| fluoro | FC1CCCCO1 | FC1C[CH]CCO1 + [H] | 99.7 |
| cyano | N#CC1CCCCO1 | N#CC1C[CH]CCO1 + [H] | 99.7 |
| methoxy | COC1CCCCO1 | COC1C[CH]CCO1 + [H] | 99.7 |
| hydroxy | OC1CCCCO1 | OC1C[CH]CCO1 + [H] | 99.8 |
| chloro | ClC1CCCCO1 | ClC1C[CH]CCO1 + [H] | 99.8 |
| nitro | O=[N+]([O-])C1CCCCO1 | O=[N+]([O-])C1C[CH]CCO1 + [H] | 99.8 |
| bromo | BrC1CCCCO1 | BrC1C[CH]CCO1 + [H] | 99.9 |

| substituent | molecule | product | bond dissociation enthalpy (kcal/mol) |
| --- | --- | --- | --- |
| tert-butyl | COc1cccc(C(C)(C)C)c1 | COc1[c]c(C(C)(C)C)ccc1 + [H] | 111.2 |
| dimethylamino | COc1cccc(N(C)C)c1 | COc1[c]c(N(C)C)ccc1 + [H] | 111.4 |
| isopropyl | COc1cccc(C(C)C)c1 | COc1[c]c(C(C)C)ccc1 + [H] | 111.9 |
| carbamoyl | COc1cccc(C(N)=O)c1 | COc1[c]c(C(N)=O)ccc1 + [H] | 111.9 |
| vinyl | C=Cc1cccc(OC)c1 | C=Cc1[c]c(OC)ccc1 + [H] | 112.2 |
| methylthio | COc1cccc(SC)c1 | COc1[c]c(SC)ccc1 + [H] | 112.3 |
| ethyl | CCc1cccc(OC)c1 | CCc1[c]c(OC)ccc1 + [H] | 112.4 |
| phenyl | COc1cccc(-c2ccccc2)c1 | COc1[c]c(-c2ccccc2)ccc1 + [H] | 112.5 |
| methyl | COc1cccc(C)c1 | COc1[c]c(C)ccc1 + [H] | 112.5 |
| H | anisole, COc1ccccc1 | COc1[c]cccc1 + [H] | 112.5 |
| acetamido | COc1cccc(NC(C)=O)c1 | COc1[c]c(NC(C)=O)ccc1 + [H] | 112.6 |
| acetyl | COc1cccc(C(C)=O)c1 | COc1[c]c(C(C)=O)ccc1 + [H] | 112.7 |
| aminomethyl | COc1cccc(CN)c1 | COc1[c]c(CN)ccc1 + [H] | 112.7 |
| acetoxy | COc1cccc(OC(C)=O)c1 | COc1[c]c(OC(C)=O)ccc1 + [H] | 112.8 |
| cyclopropyl | COc1cccc(C2CC2)c1 | COc1[c]c(C2CC2)ccc1 + [H] | 112.8 |
| mercapto | COc1cccc(S)c1 | COc1[c]c(S)ccc1 + [H] | 112.9 |
| benzyl | COc1cccc(Cc2ccccc2)c1 | COc1[c]c(Cc2ccccc2)ccc1 + [H] | 112.9 |
| methoxy | COc1cccc(OC)c1 | COc1[c]c(OC)ccc1 + [H] | 113.2 |
| hydroxymethyl | COc1cccc(CO)c1 | COc1[c]c(CO)ccc1 + [H] | 113.3 |
| amino | COc1cccc(N)c1 | COc1[c]c(N)ccc1 + [H] | 113.6 |
| bromo | COc1cccc(Br)c1 | COc1[c]c(Br)ccc1 + [H] | 113.9 |
| ethynyl | C#Cc1cccc(OC)c1 | C#Cc1[c]c(OC)ccc1 + [H] | 113.9 |
| methoxycarbonyl | COC(=O)c1cccc(OC)c1 | COC(=O)c1[c]c(OC)ccc1 + [H] | 113.9 |
| hydroxy | COc1cccc(O)c1 | COc1[c]c(O)ccc1 + [H] | 114.0 |
| carboxy | COc1cccc(C(=O)O)c1 | COc1[c]c(C(=O)O)ccc1 + [H] | 114.1 |
| trifluoromethyl | COc1cccc(C(F)(F)F)c1 | COc1[c]c(C(F)(F)F)ccc1 + [H] | 114.1 |
| formyl | COc1cccc(C=O)c1 | COc1[c]c(C=O)ccc1 + [H] | 114.4 |
| chloro | COc1cccc(Cl)c1 | COc1[c]c(Cl)ccc1 + [H] | 114.4 |
| cyano | COc1cccc(C#N)c1 | COc1[c]c(C#N)ccc1 + [H] | 114.5 |
| methylsulfonyl | COc1cccc(S(C)(=O)=O)c1 | COc1[c]c(S(C)(=O)=O)ccc1 + [H] | 114.5 |
| fluoro | COc1cccc(F)c1 | COc1[c]c(F)ccc1 + [H] | 115.4 |
| nitro | COc1cccc([N+](=O)[O-])c1 | COc1[c]c([N+](=O)[O-])ccc1 + [H] | 115.6 |